# Reaction enthalpies from bond strengths, calculated (gas phase, 298.15 K, bond dissociation enthalpies in kJ/mol, from a machine-learned potential, ±2 kJ/mol)

CC(CO)OS(C)(=O)=O + hydrogen peroxide (OO) -> CC(O)OS(C)(=O)=O + OCO: ΔH -263 kJ/mol
  broken: C-C in CC(CO)OS(C)(=O)=O 370, O-O in hydrogen peroxide (OO) 210
  formed: C-O in CC(O)OS(C)(=O)=O 430, C-O in OCO 413

CC(Cl)OS(C)(=O)=O + hydrogen peroxide (OO) -> CS(=O)(=O)OC(O)Cl + methanol (CO): ΔH -210 kJ/mol
  broken: C-C in CC(Cl)OS(C)(=O)=O 397, O-O in hydrogen peroxide (OO) 210
  formed: C-O in CS(=O)(=O)OC(O)Cl 433, C-O in methanol (CO) 384